Calculated reaction enthalpies from bond strengths (isolated molecules, 298.15 K, bond dissociation enthalpies in kJ/mol, ±3 kJ/mol)

CC(=O)OCNS(=O)(=O)CCO + methane (C) → ethanol (CCO) + CC(=O)OCNS(C)(=O)=O; broken C-C in CC(=O)OCNS(=O)(=O)CCO 378, C-H in methane (C) 438; formed C-C in ethanol (CCO) 364, C-H in CC(=O)OCNS(C)(=O)=O 431; ΔH 816 - 795 = 21 kJ/mol

CC(=O)OCNS(=O)(=O)CCc1ccccc1 + hydrogen fluoride (F) → fluoromethylbenzene (FCc1ccccc1) + CC(=O)OCNS(C)(=O)=O; broken C-C in CC(=O)OCNS(=O)(=O)CCc1ccccc1 335, F-H in hydrogen fluoride (F) 570; formed C-F in fluoromethylbenzene (FCc1ccccc1) 414, C-H in CC(=O)OCNS(C)(=O)=O 431; ΔH 905 - 845 = 60 kJ/mol